Reaction energies, computed (isolated molecules, 298.15 K, machine-learned potential, ±0.7 kcal/mol):

| reaction | heat of reaction (kcal/mol) |
| --- | --- |
| C=CC(CCl)OC(=O)CC(F)F + BrBr (bromine) → O=C(CC(F)F)OC(CCl)C(Br)CBr | -27.1 |
| C=CC(CCl)OC(=O)CC(F)F + O (water) → C=CC(O)CCl + O=C(O)CC(F)F | 1.9 |
| C=CC(CCl)OC(=O)CC(F)F + C (methane) → C=CCOC(=O)CC(F)F + CCCl (chloroethane) | 4.6 |
| C=CC(CCl)OC(=O)CC(F)F + C (methane) → C=CC (propene) + O=C(CC(F)F)OCCCl | 4.7 |
| C=CC(CCl)OC(C)=O + BrBr (bromine) → CC(=O)OC(CCl)C(Br)CBr | -27.7 |
| C=CC(CCl)OC(C)=O + [H][H] (hydrogen) → CCC(CCl)OC(C)=O | -32.2 |
| C=CC(CCl)OC(C)=O → C=CC(=C)OC(C)=O + Cl (hydrogen chloride) | 12.0 |
| C=CC(CCl)OC(C)=O + C (methane) → C=CCOC(C)=O + CCCl (chloroethane) | 4.5 |
| C=CC(CF)OC(=O)CCCl + Cl (hydrogen chloride) → O=C(CCCl)OC(CF)CCCl | -15.1 |
| C=CC(CF)OC(=O)CCCl + Cl (hydrogen chloride) → CC(Cl)C(CF)OC(=O)CCCl | -17.5 |
| C=CC(CF)OC(=O)CCCl + BrBr (bromine) → O=C(CCCl)OC(CF)C(Br)CBr | -28.6 |
| C=CC(CF)OC(=O)CCCl + ClCl (chlorine) → C=CC(OC(=O)CCCl)C(F)Cl + Cl (hydrogen chloride) | -29.6 |
| C=CC(CN)OC(=O)CC#N + [H][H] (hydrogen) → CCC(CN)OC(=O)CC#N | -31.3 |
| C=CC(CN)OC(=O)CC#N + ClCl (chlorine) → C=CC(OC(=O)CC#N)C(N)Cl + Cl (hydrogen chloride) | -33.2 |
| C=CC(CN)OC(=O)CC#N + C (methane) → C=C (ethylene) + CC(CN)OC(=O)CC#N | 3.3 |
| C=CC(CN)OC(=O)CC#N + Cl (hydrogen chloride) → CC(Cl)C(CN)OC(=O)CC#N | -16.4 |
| C=CC(CN)OC(=O)CC1CC1 + ClCl (chlorine) → C=CC(CN)OC(=O)CC1(Cl)CC1 + Cl (hydrogen chloride) | -29.8 |
| C=CC(CN)OC(=O)CC1CC1 + C=CC=C (1,3-butadiene) → NCC(OC(=O)CC1CC1)C1CC=CCC1 | -40.2 |
| C=CC(CN)OC(=O)CC1CC1 + Br (hydrogen bromide) → CC(Br)C(CN)OC(=O)CC1CC1 | -19.1 |
| C=CC(CN)OC(=O)CC1CC1 + C (methane) → C=C (ethylene) + CC(CN)OC(=O)CC1CC1 | 4.1 |
| C=CC(CN)OC(=O)CC1CCC1 + C=CC=C (1,3-butadiene) → NCC(OC(=O)CC1CCC1)C1CC=CCC1 | -40.1 |
| C=CC(CN)OC(=O)CC1CCC1 + [H][H] (hydrogen) → CCC(CN)OC(=O)CC1CCC1 | -31.4 |
| C=CC(CN)OC(=O)CC1CCC1 + Cl (hydrogen chloride) → NCC(CCCl)OC(=O)CC1CCC1 | -16.2 |
| C=CC(CN)OC(=O)CC1CCC1 + C (methane) → C=CCOC(=O)CC1CCC1 + CCN (ethylamine) | 6.9 |
| C=CC(CN)OC(C)=O + Cl (hydrogen chloride) → CC(=O)OC(CN)CCCl | -15.9 |
| C=CC(CN)OC(C)=O + O (water) → C=CC(O)CN + CC(=O)O (acetic acid) | 1.1 |
| C=CC(CN)OC(C)=O + [H][H] (hydrogen) → CCC(CN)OC(C)=O | -31.3 |
| C=CC(CN)OC(C)=O + C (methane) → C=CCOC(C)=O + CCN (ethylamine) | 6.6 |
| C=CC(CO)OC(=O)CB(O)O + BrBr (bromine) → O=C(CB(O)O)OC(CO)C(Br)CBr | -26.8 |
| C=CC(CO)OC(=O)CB(O)O → C=CC(C=O)OC(=O)CB(O)O + [H][H] (hydrogen) | 20.8 |
| C=CC(CO)OC(=O)CB(O)O + O (water) → O=C(CB(O)O)OC(CO)CCO | -8.4 |
| C=CC(CO)OC(=O)CB(O)O + Br (hydrogen bromide) → CC(Br)C(CO)OC(=O)CB(O)O | -16.9 |